Calculated conformers (isolated molecules, atoms numbered as in the SMILES, hydrogens last, ±0.004 eV):

**CN(C)[C@H]1CN(CO)C[C@@]2(Br)CSCN[C@@H]12**

conformer	shape	relative energy (eV)
1	C1-N2-C4-C5 -174°; C5-N6-C7-O8 -165°; N6-C7-O8-H28 51°; N2 on C4 equatorial; C7 on N6 equatorial; Br11 on C10 axial; C12 on C10 equatorial; N15 on C16 axial; C9 on C10 axial; Br11 on C10 equatorial; C4 on C16 equatorial	0.000
2	C1-N2-C4-C5 -54°; C5-N6-C7-O8 -166°; N6-C7-O8-H28 51°; N2 on C4 equatorial; C7 on N6 equatorial; Br11 on C10 axial; C12 on C10 equatorial; N15 on C16 axial; C9 on C10 axial; Br11 on C10 equatorial; C4 on C16 equatorial	0.040
3	C1-N2-C4-C5 51°; C5-N6-C7-O8 -166°; N6-C7-O8-H28 49°; hydrogen bond N15-H···N2 2.22 Å	0.141
4	C1-N2-C4-C5 52°; C5-N6-C7-O8 67°; N6-C7-O8-H28 -75°; hydrogen bond N15-H···N2 2.23 Å	0.146
5	C1-N2-C4-C5 -52°; C5-N6-C7-O8 -68°; N6-C7-O8-H28 149°; N2 on C4 equatorial; C7 on N6 equatorial; Br11 on C10 axial; C12 on C10 equatorial; N15 on C16 axial; C9 on C10 axial; Br11 on C10 equatorial; C4 on C16 equatorial	0.195

**FC(F)/C=C\c1cccc(Cc2ccccc2)c1**

conformer	shape	relative energy (eV)
1	F1-C2-C4-C5 -144°; C4-C5-C6-C7 145°; C9-C10-C11-C12 -122°; C10-C11-C12-C13 -103°	0.000
2	F1-C2-C4-C5 100°; C4-C5-C6-C7 142°; C9-C10-C11-C12 -103°; C10-C11-C12-C13 -88°	0.001
3	F1-C2-C4-C5 -101°; C4-C5-C6-C7 -142°; C9-C10-C11-C12 44°; C10-C11-C12-C13 -109°	0.032
4	F1-C2-C4-C5 143°; C4-C5-C6-C7 39°; C9-C10-C11-C12 56°; C10-C11-C12-C13 -114°	0.037
5	F1-C2-C4-C5 100°; C4-C5-C6-C7 -38°; C9-C10-C11-C12 -78°; C10-C11-C12-C13 -79°	0.049

**CN/C(=N/O)[C@]12CNCC[C@H]1CCC[C@H](Cc1cnccn1)N2**

conformer	shape	relative energy (eV)
1	C1-N2-C3-N4 -12°; C3-N4-O5-H28 -180°; N2-C3-C6-C7 -110°; C14-C15-C16-C17 -58°; C15-C16-C17-C18 -93°; C3 on C6 equatorial; N23 on C6 axial; C12 on C11 equatorial; hydrogen bond N2-H···N23 2.08 Å; hydrogen bond N23-H···N8 2.17 Å	0.000
2	C1-N2-C3-N4 -12°; C3-N4-O5-H28 -179°; N2-C3-C6-C7 -109°; C14-C15-C16-C17 -179°; C15-C16-C17-C18 114°; C3 on C6 equatorial; N23 on C6 axial; C12 on C11 equatorial; hydrogen bond N2-H···N23 2.06 Å; hydrogen bond N23-H···N8 2.15 Å	0.017
3	C1-N2-C3-N4 -10°; C3-N4-O5-H28 -180°; N2-C3-C6-C7 -110°; C14-C15-C16-C17 -56°; C15-C16-C17-C18 92°; C3 on C6 equatorial; N23 on C6 axial; C12 on C11 equatorial; hydrogen bond N2-H···N23 2.08 Å; hydrogen bond N23-H···N8 2.20 Å	0.037
4	C1-N2-C3-N4 -12°; C3-N4-O5-H28 -180°; N2-C3-C6-C7 -108°; C14-C15-C16-C17 67°; C15-C16-C17-C18 -112°; C3 on C6 equatorial; N23 on C6 axial; C12 on C11 equatorial; hydrogen bond N2-H···N23 2.06 Å; hydrogen bond N23-H···N8 2.16 Å	0.043
5	C1-N2-C3-N4 9°; C3-N4-O5-H28 179°; N2-C3-C6-C7 -116°; C14-C15-C16-C17 171°; C15-C16-C17-C18 -96°; hydrogen bond N8-H···O5 1.99 Å; hydrogen bond N23-H···N22 2.18 Å	0.291

**CN/C(=N\O)[C@]12CNCC[C@H]1CCC[C@H](Cc1cnccn1)N2**

conformer	shape	relative energy (eV)
1	C1-N2-C3-N4 135°; C3-N4-O5-H28 179°; N2-C3-C6-C7 -40°; C14-C15-C16-C17 170°; C15-C16-C17-C18 124°; C3 on C6 axial; N23 on C6 equatorial; C12 on C11 axial; hydrogen bond N2-H···O5 1.99 Å	0.000
2	C1-N2-C3-N4 137°; C3-N4-O5-H28 179°; N2-C3-C6-C7 -44°; C14-C15-C16-C17 59°; C15-C16-C17-C18 -113°; C3 on C6 axial; N23 on C6 equatorial; C12 on C11 axial; hydrogen bond N2-H···O5 1.99 Å	0.098
3	C1-N2-C3-N4 29°; C3-N4-O5-H28 180°; N2-C3-C6-C7 -60°; C14-C15-C16-C17 59°; C15-C16-C17-C18 -116°; C3 on C6 axial; N23 on C6 equatorial; C12 on C11 axial; hydrogen bond N2-H···N23 2.22 Å	0.132
4	C1-N2-C3-N4 -75°; C3-N4-O5-H28 -18°; N2-C3-C6-C7 -136°; C14-C15-C16-C17 172°; C15-C16-C17-C18 -99°; hydrogen bond N2-H···N23 2.14 Å; hydrogen bond N8-H···N4 2.30 Å; hydrogen bond N23-H···N22 2.13 Å	0.231

**FC(F)(F)Oc1ccccc1/C=N/[C@H]1OCCc2cccnc21**

conformer	shape	relative energy (eV)
1	F1-C2-O5-C6 -175°; C2-O5-C6-C7 -82°; C10-C11-C12-N13 8°; C12-N13-C14-O15 149°	0.000
2	F1-C2-O5-C6 -175°; C2-O5-C6-C7 -83°; C10-C11-C12-N13 6°; C12-N13-C14-O15 147°	0.000
3	F1-C2-O5-C6 -175°; C2-O5-C6-C7 -83°; C10-C11-C12-N13 15°; C12-N13-C14-O15 152°	0.002
4	F1-C2-O5-C6 -60°; C2-O5-C6-C7 -1°; C10-C11-C12-N13 -1°; C12-N13-C14-O15 143°	0.036
5	F1-C2-O5-C6 58°; C2-O5-C6-C7 5°; C10-C11-C12-N13 -11°; C12-N13-C14-O15 138°	0.040

**FC(F)(F)Oc1ccccc1/C=N\[C@H]1OCCc2cccnc21**

conformer	shape	relative energy (eV)
1	F1-C2-O5-C6 -168°; C2-O5-C6-C7 -31°; C10-C11-C12-N13 51°; C12-N13-C14-O15 122°	0.000
2	F1-C2-O5-C6 171°; C2-O5-C6-C7 18°; C10-C11-C12-N13 -67°; C12-N13-C14-O15 140°	0.016
3	F1-C2-O5-C6 -175°; C2-O5-C6-C7 -79°; C10-C11-C12-N13 -67°; C12-N13-C14-O15 144°	0.030
4	F1-C2-O5-C6 53°; C2-O5-C6-C7 16°; C10-C11-C12-N13 -51°; C12-N13-C14-O15 105°	0.073